Computed bond strengths (isolated molecules, 298.15 K, ±1.9 kJ/mol):

Oc1csc(Br)n1:

bond: radicals formed; bond dissociation enthalpy (kJ/mol)
- C-O: [OH] + Brc1n[c]cs1; 483.1
- C-Br: Oc1cs[c]n1 + [Br]; 331.3
- O-H: [O]c1csc(Br)n1 + [H]; 352.9
- C-H: Oc1[c]sc(Br)n1 + [H]; 503.7

CP(C)C1C=CCC=C1:

- C-P: [CH3] + C[P]C1C=CCC=C1; 309.1
- C-P: C[P]C + [CH]1C=CCC=C1; 206.1
- C-H: [CH2]P(C)C1C=CCC=C1 + [H]; 404.9
- C-H: CP(C)[C]1C=CCC=C1 + [H]; 317.2
- C-H: CP(C)C1[C]=CCC=C1 + [H]; 462.3
- C-H: CP(C)C1C=[C]CC=C1 + [H]; 458.9
- C-H: CP(C)C1C=C[CH]C=C1 + [H]; 311.7

CCOC(=O)C(N)F:

- C-C: [CH3] + [CH2]OC(=O)C(N)F; 381.1
- C-O: [CH2]C + NC(F)C([O])=O; 387.1
- C-O: CC[O] + NC(F)[C]=O; 422.5
- C-C: CCO[C]=O + N[CH]F; 375.5
- C-N: CCOC(=O)[CH]F + [NH2]; 371.5
- C-F: CCOC(=O)[CH]N + [F]; 410.9
- C-H: [CH2]COC(=O)C(N)F + [H]; 431.0
- C-H: C[CH]OC(=O)C(N)F + [H]; 411.3
- C-H: CCOC(=O)[C](N)F + [H]; 370.5
- N-H: CCOC(=O)C([NH])F + [H]; 443.1

CS(=O)C=CC=CO:

- C-S: [CH3] + O=[S]C=CC=CO; 205.9
- C-S: C[S]=O + [CH]=CC=CO; 277.4
- C-C: [CH]=CS(C)=O + [CH]=CO; 494.0
- C-O: [CH]=CC=CS(C)=O + [OH]; 465.1
- C-H: [CH2]S(=O)C=CC=CO + [H]; 428.4
- C-H: CS(=O)[C]=CC=CO + [H]; 462.1
- C-H: CS(=O)C=[C]C=CO + [H]; 435.7
- C-H: CS(=O)C=C[C]=CO + [H]; 440.4
- C-H: CS(=O)C=CC=[C]O + [H]; 461.0
- O-H: CS(=O)C=CC=C[O] + [H]; 321.4

CCc1scnc1F:

- C-C: [CH3] + [CH2]c1scnc1F; 316.9
- C-C: [CH2]C + Fc1[c]scn1; 464.0
- C-F: CCc1[c]ncs1 + [F]; 532.6
- C-H: [CH2]Cc1scnc1F + [H]; 426.2
- C-H: C[CH]c1scnc1F + [H]; 354.7
- C-H: CCc1s[c]nc1F + [H]; 469.6

C1COC2SCNC2C1:

- C-H: [CH]1COC2SCNC2C1 + [H]; 404.8
- C-H: [CH]1CCC2NCSC2O1 + [H]; 396.2
- C-H: C1CO[C]2SCNC2C1 + [H]; 381.2
- C-H: [CH]1NC2CCCOC2S1 + [H]; 373.2
- N-H: C1COC2SC[N]C2C1 + [H]; 382.5
- C-H: C1COC2SCN[C]2C1 + [H]; 395.7
- C-H: [CH]1CCOC2SCNC12 + [H]; 413.3